Isomers (calculated, isolated molecules, 298.15 K, machine-learned potential, ±1.9 kJ/mol)

**C8H12O**

| isomer | relative enthalpy (kJ/mol) |
| --- | --- |
| CC#C[C@@H](O)CC1CC1 | 156 |
| C#C[C@@H]1CC[C@H]1CCO | 151 |
| C=C(/C=C/[C@@H]1CO1)CC | 115 |
| C=C(C)CC(=O)/C=C/C | 0 |

**C9H8FNO2S**

| isomer | relative enthalpy (kJ/mol) |
| --- | --- |
| O=[N+]([O-])c1ccc(C(=S)CCF)cc1 | 164 |
| C#CCNS(=O)(=O)c1cccc(F)c1 | 78 |
| O=C(Cc1ccc(F)cc1)O/N=C\S | 0 |

**C9H17N**

| isomer | relative enthalpy (kJ/mol) |
| --- | --- |
| CC(C)(C)CC#CCCN | 150 |
| CC(C)(C)C1=C[C@@H](CN)C1 | 137 |
| CC(C)CCCCCC#N | 16 |
| C[C@@H]1C[C@@H]2CCCC[C@@H]2N1 | 0 |